## Computed reaction thermochemistry (gas phase, 298.15 K, ±3 kJ/mol)

| reaction | type | ΔH (kJ/mol) |
| --- | --- | --- |
| C#CC(Cl)C=CC=CC + Cl ⇌ C#CCC=CC=CC + ClCl | reverse of the chlorination of a saturated carbon | 109.5 |
| N#CC=CC1CC=CCC1Cl ⇌ N#CC=CC=CCl + C=CC=C | reverse of the Diels-Alder reaction with 1,3-butadiene | 160.5 |